Calculated bond dissociation enthalpies (isolated molecules, 298.15 K, machine-learned potential, ±0.02 eV)

**O=C(NC(O)Cl)c1ccccc1**

bond: radicals formed; bond dissociation enthalpy (eV)
C-N: O=[C]c1ccccc1 + [NH]C(O)Cl; 4.150
C-N: [NH]C(=O)c1ccccc1 + O[CH]Cl; 4.124
C-O: O=C(N[CH]Cl)c1ccccc1 + [OH]; 4.148
C-Cl: O=C(N[CH]O)c1ccccc1 + [Cl]; 3.411
C-C: O=[C]NC(O)Cl + [c]1ccccc1; 4.495
N-H: O=C([N]C(O)Cl)c1ccccc1 + [H]; 4.703
C-H: O=C(N[C](O)Cl)c1ccccc1 + [H]; 4.035
O-H: [O]C(Cl)NC(=O)c1ccccc1 + [H]; 4.806
C-H: O=C(NC(O)Cl)c1[c]cccc1 + [H]; 4.812
C-H: O=C(NC(O)Cl)c1c[c]ccc1 + [H]; 4.908
C-H: O=C(NC(O)Cl)c1cc[c]cc1 + [H]; 4.904

**COC(=O)c1cccc2cc(C(=O)O)[nH]c12**

C-O: [CH3] + [O]C(=O)c1cccc2cc(C(=O)O)[nH]c12; 3.888
C-O: C[O] + O=[C]c1cccc2cc(C(=O)O)[nH]c12; 4.399
C-C: CO[C]=O + O=C(O)c1cc2ccc[c]c2[nH]1; 4.877
C-C: COC(=O)c1cccc2c[c][nH]c12 + O=[C]O; 4.968
C-O: COC(=O)c1cccc2cc([C]=O)[nH]c12 + [OH]; 4.767
C-H: [CH2]OC(=O)c1cccc2cc(C(=O)O)[nH]c12 + [H]; 4.308
C-H: COC(=O)c1[c]ccc2cc(C(=O)O)[nH]c12 + [H]; 4.946
C-H: COC(=O)c1c[c]cc2cc(C(=O)O)[nH]c12 + [H]; 4.923
C-H: COC(=O)c1cc[c]c2cc(C(=O)O)[nH]c12 + [H]; 4.914
C-H: COC(=O)c1cccc2[c]c(C(=O)O)[nH]c12 + [H]; 5.245
O-H: COC(=O)c1cccc2cc(C([O])=O)[nH]c12 + [H]; 4.821
N-H: COC(=O)c1cccc2c1[N]C(C(=O)O)=C2 + [H]; 4.530

**CC(C)C1CCC(N(C)C)C1**

C-C: [CH3] + C[CH]C1CCC(N(C)C)C1; 3.835
C-C: C[CH]C + CN(C)C1C[CH]CC1; 3.657
C-N: CC(C)C1C[CH]CC1 + C[N]C; 3.328
C-N: C[N]C1CCC(C(C)C)C1 + [CH3]; 3.397
C-H: [CH2]C(C)C1CCC(N(C)C)C1 + [H]; 4.418
C-H: C[C](C)C1CCC(N(C)C)C1 + [H]; 4.227
C-H: CC(C)[C]1CCC(N(C)C)C1 + [H]; 4.135
C-H: CC(C)C1[CH]CC(N(C)C)C1 + [H]; 4.187
C-H: CC(C)C1C[CH]C(N(C)C)C1 + [H]; 4.233
C-H: CC(C)C1CC[C](N(C)C)C1 + [H]; 3.900
C-H: [CH2]N(C)C1CCC(C(C)C)C1 + [H]; 4.027
C-H: CC(C)C1[CH]C(N(C)C)CC1 + [H]; 4.250

**O=[N+]([O-])c1ncccc1Cl**

C-Cl: O=[N+]([O-])c1[c]cccn1 + [Cl]; 4.039
C-H: O=[N+]([O-])c1n[c]ccc1Cl + [H]; 4.777
C-H: O=[N+]([O-])c1nc[c]cc1Cl + [H]; 4.960
C-H: O=[N+]([O-])c1ncc[c]c1Cl + [H]; 4.975
C-N: O=[N+][O-] + Clc1[c]nccc1; 2.692

**CC(C)(C)C1CCC1CF**

C-C: [CH3] + C[C](C)C1CCC1CF; 3.743
C-C: C[C](C)C + FCC1[CH]CC1; 3.809
C-C: CC(C)(C)C1[CH]CC1 + [CH2]F; 4.021
C-F: [CH2]C1CCC1C(C)(C)C + [F]; 4.849
C-H: [CH2]C(C)(C)C1CCC1CF + [H]; 4.408
C-H: CC(C)(C)[C]1CCC1CF + [H]; 4.264
C-H: CC(C)(C)C1[CH]CC1CF + [H]; 4.316
C-H: CC(C)(C)C1C[CH]C1CF + [H]; 4.349
C-H: CC(C)(C)C1CC[C]1CF + [H]; 4.304
C-H: CC(C)(C)C1CCC1[CH]F + [H]; 4.249

**CC(CCc1ccccc1)CC(N)=O**

C-C: [CH3] + NC(=O)C[CH]CCc1ccccc1; 3.798
C-C: C[CH]CC(N)=O + [CH2]Cc1ccccc1; 3.853
C-C: [CH2]C(C)CC(N)=O + [CH2]c1ccccc1; 3.381
C-C: [CH2]CC(C)CC(N)=O + [c]1ccccc1; 4.455
C-C: C[CH]CCc1ccccc1 + [CH2]C(N)=O; 3.710
C-C: [CH2]C(C)CCc1ccccc1 + N[C]=O; 3.815
C-N: CC(C[C]=O)CCc1ccccc1 + [NH2]; 4.293
C-H: [CH2]C(CCc1ccccc1)CC(N)=O + [H]; 4.379
C-H: C[C](CCc1ccccc1)CC(N)=O + [H]; 4.146
C-H: CC([CH]Cc1ccccc1)CC(N)=O + [H]; 4.266
C-H: CC(C[CH]c1ccccc1)CC(N)=O + [H]; 3.771
C-H: CC(CCc1[c]cccc1)CC(N)=O + [H]; 4.867
C-H: CC(CCc1c[c]ccc1)CC(N)=O + [H]; 4.881
C-H: CC(CCc1cc[c]cc1)CC(N)=O + [H]; 4.902
C-H: CC([CH]C(N)=O)CCc1ccccc1 + [H]; 4.060
N-H: CC(CCc1ccccc1)CC([NH])=O + [H]; 4.874